Geometry, calculated (gas phase, Å, at the energy minimum):

Nc1cncc(S(=O)(=O)N[C@@H](O)[C@@H]2CC[C@@H]3CCSC[C@@H]3C2)n1, C14H22N4O3S2

45
Nc1cncc(S(=O)(=O)N[C@@H](O)[C@@H]2CC[C@@H]3CCSC[C@@H]3C2)n1 C14H22N4O3S2
C 1.138 1.963 -0.354
C 1.840 2.400 -1.633
H -3.783 -0.709 3.913
C -0.051 2.269 -3.363
H 2.235 -0.197 -2.776
O 1.016 -1.400 1.259
C 0.397 -0.445 -3.870
H 2.308 0.177 -0.191
H 1.582 2.464 0.509
H 0.083 2.249 -0.376
H -1.319 2.022 -5.114
H 0.150 -4.727 4.636
C -0.778 -2.954 4.245
C 0.699 -0.037 1.127
H -0.115 3.344 -3.181
S 0.489 0.454 -5.431
H 2.010 1.929 -3.697
O -2.812 0.953 2.289
H 2.903 2.156 -1.539
S -1.496 0.512 2.610
H 1.098 -3.582 3.809
C -2.023 -3.277 4.835
H 0.639 -1.311 -1.303
C 1.298 1.726 -2.893
H 1.778 3.484 -1.751
N 0.310 -3.764 4.405
C 0.591 -0.224 -1.402
C -0.260 2.016 -4.861
N -0.633 -1.832 3.553
H -0.471 0.052 -1.425
H 1.135 0.550 1.937
C -1.710 -1.043 3.459
C 1.248 0.451 -0.205
H 0.741 -1.457 -4.078
C -2.929 -1.359 4.019
H -1.322 -0.264 0.534
H -0.865 1.812 -2.795
H -0.654 -0.518 -3.580
O -0.607 1.290 3.406
H 0.646 -1.673 2.113
H 0.231 2.795 -5.444
C 1.215 0.196 -2.736
N -0.740 0.201 1.215
N -3.078 -2.501 4.718
H -2.134 -4.193 5.404

Rotational constants (GHz): 0.492, 0.096, 0.092

CC(=O)OCN(C=O)CS, C5H9NO3S

19
CC(=O)OCN(C=O)CS C5H9NO3S
H -0.833 -3.022 1.830
H 0.386 2.119 1.914
H 0.247 2.942 -0.428
C -1.286 -2.236 1.238
H -1.168 1.996 -0.939
N 0.610 0.946 -0.827
H -0.564 0.132 -2.331
H 0.855 -0.833 -1.824
O 0.921 -1.827 0.363
S -0.799 1.786 1.389
O 2.366 1.811 0.320
O -0.859 -0.910 -0.657
C 1.903 0.935 -0.376
C -0.262 1.987 -0.339
C -0.270 -1.668 0.300
H -1.624 -1.432 1.891
H -2.145 -2.609 0.688
H 2.474 0.066 -0.721
C 0.049 -0.184 -1.492

Rotational constants (GHz): 1.477, 0.922, 0.756